## Calculated bond dissociation enthalpy by substituent (gas phase, 298.15 K, machine-learned potential, ±0.6 kcal/mol)

substituent     molecule                    product                               bond dissociation enthalpy (kcal/mol)
dihydroxyboryl  O=C(Cc1ccc(F)cc1)NCB(O)O    [NH]C(=O)Cc1ccc(F)cc1 + [CH2]B(O)O    93.9
acetamido       CC(=O)NCNC(=O)Cc1ccc(F)cc1  [CH2]NC(C)=O + [NH]C(=O)Cc1ccc(F)cc1  95.4
H               CNC(=O)Cc1ccc(F)cc1         [CH3] + [NH]C(=O)Cc1ccc(F)cc1         95.6
methyl          CCNC(=O)Cc1ccc(F)cc1        [CH2]C + [NH]C(=O)Cc1ccc(F)cc1        96.7
2-hydroxyethyl  O=C(Cc1ccc(F)cc1)NCCCO      [NH]C(=O)Cc1ccc(F)cc1 + [CH2]CCO      99.2
acetoxy         CC(=O)OCNC(=O)Cc1ccc(F)cc1  [CH2]OC(C)=O + [NH]C(=O)Cc1ccc(F)cc1  100.2

substituent      molecule                        product                                 bond dissociation enthalpy (kcal/mol)
tert-butyl       CC(C)(C)c1cc(C(F)(F)F)ccn1      CC(C)(C)c1cc(C(F)(F)F)c[c]n1 + [H]      107.2
dimethylamino    CN(C)c1cc(C(F)(F)F)ccn1         CN(C)c1cc(C(F)(F)F)c[c]n1 + [H]         107.3
vinyl            C=Cc1cc(C(F)(F)F)ccn1           C=Cc1cc(C(F)(F)F)c[c]n1 + [H]           107.5
isopropyl        CC(C)c1cc(C(F)(F)F)ccn1         CC(C)c1cc(C(F)(F)F)c[c]n1 + [H]         107.5
phenyl           FC(F)(F)c1ccnc(-c2ccccc2)c1     FC(F)(F)c1c[c]nc(-c2ccccc2)c1 + [H]     107.6
aminomethyl      NCc1cc(C(F)(F)F)ccn1            NCc1cc(C(F)(F)F)c[c]n1 + [H]            107.7
benzyl           FC(F)(F)c1ccnc(Cc2ccccc2)c1     FC(F)(F)c1c[c]nc(Cc2ccccc2)c1 + [H]     107.8
H                FC(F)(F)c1ccncc1                FC(F)(F)c1c[c]ncc1 + [H]                108.0
methoxycarbonyl  COC(=O)c1cc(C(F)(F)F)ccn1       COC(=O)c1cc(C(F)(F)F)c[c]n1 + [H]       108.2
acetyl           CC(=O)c1cc(C(F)(F)F)ccn1        CC(=O)c1cc(C(F)(F)F)c[c]n1 + [H]        108.5
acetamido        CC(=O)Nc1cc(C(F)(F)F)ccn1       CC(=O)Nc1cc(C(F)(F)F)c[c]n1 + [H]       108.6
formyl           O=Cc1cc(C(F)(F)F)ccn1           O=Cc1cc(C(F)(F)F)c[c]n1 + [H]           108.8
methoxy          COc1cc(C(F)(F)F)ccn1            COc1cc(C(F)(F)F)c[c]n1 + [H]            108.8
acetoxy          CC(=O)Oc1cc(C(F)(F)F)ccn1       CC(=O)Oc1cc(C(F)(F)F)c[c]n1 + [H]       108.9
cyano            N#Cc1cc(C(F)(F)F)ccn1           N#Cc1cc(C(F)(F)F)c[c]n1 + [H]           109.0
bromo            FC(F)(F)c1ccnc(Br)c1            FC(F)(F)c1c[c]nc(Br)c1 + [H]            109.0
hydroxymethyl    OCc1cc(C(F)(F)F)ccn1            OCc1cc(C(F)(F)F)c[c]n1 + [H]            109.1
hydroxy          Oc1cc(C(F)(F)F)ccn1             Oc1cc(C(F)(F)F)c[c]n1 + [H]             109.2
nitro            O=[N+]([O-])c1cc(C(F)(F)F)ccn1  O=[N+]([O-])c1cc(C(F)(F)F)c[c]n1 + [H]  109.6
carboxy          O=C(O)c1cc(C(F)(F)F)ccn1        O=C(O)c1cc(C(F)(F)F)c[c]n1 + [H]        109.9